## Heats of reaction (computed, gas phase, 298.15 K, ±0.6 kcal/mol)

reaction: reaction enthalpy (kcal/mol) | Gibbs energy of reaction (kcal/mol)
CN(C)c1csc(O)n1 + chlorine, ClCl -> CN(C)c1nc(O)sc1Cl + hydrogen chloride, Cl: -21.5 | -21.2
CN(C)c1csc(O)n1 + nitric acid, O[N+](=O)[O-] -> CN(C)c1nc(O)sc1[N+](=O)[O-] + water, O: -25.7 | -24.3
CN(C)c1csc(O)n1 + chlorine, ClCl -> CN(CCl)c1csc(O)n1 + hydrogen chloride, Cl: -33.5 | -32.8